# Bond dissociation enthalpies (calculated, isolated molecules, 298.15 K, some bonds left out, machine-learned potential, ±2 kJ/mol)

## O=C(C=CCO)CBr

| bond | radicals formed | bond dissociation enthalpy (kJ/mol) |
| --- | --- | --- |
| C-C | O=[C]CBr + [CH]=CCO | 403 |
| C-C | [CH]=CC(=O)CBr + [CH2]O | 413 |
| C-O | [CH2]C=CC(=O)CBr + [OH] | 319 |
| C-C | O=[C]C=CCO + [CH2]Br | 340 |
| C-Br | [CH2]C(=O)C=CCO + [Br] | 263 |
| C-H | O=C([C]=CCO)CBr + [H] | 463 |
| C-H | O=C(C=[C]CO)CBr + [H] | 449 |
| C-H | O=C(C=C[CH]O)CBr + [H] | 283 |
| O-H | [O]CC=CC(=O)CBr + [H] | 443 |
| C-H | O=C([CH]Br)C=CCO + [H] | 382 |

## CC(=O)NC(C)OO

| bond | radicals formed | bond dissociation enthalpy (kJ/mol) |
| --- | --- | --- |
| C-C | [CH3] + CC(N[C]=O)OO | 376 |
| C-N | C[C]=O + CC([NH])OO | 405 |
| C-O | C[CH]NC(C)=O + [O]O | 293 |
| O-O | CC(=O)NC(C)[O] + [OH] | 192 |
| C-H | [CH2]C(=O)NC(C)OO + [H] | 412 |
| N-H | CC(=O)[N]C(C)OO + [H] | 453 |
| C-H | [CH2]C(NC(C)=O)OO + [H] | 433 |
| O-H | CC(=O)NC(C)O[O] + [H] | 366 |

## CCc1cccc(OCF)c1

| bond | radicals formed | bond dissociation enthalpy (kJ/mol) |
| --- | --- | --- |
| C-C | [CH3] + [CH2]c1cccc(OCF)c1 | 325 |
| C-C | [CH2]C + FCOc1c[c]ccc1 | 428 |
| C-O | CCc1c[c]ccc1 + [O]CF | 412 |
| C-O | CCc1cccc([O])c1 + [CH2]F | 307 |
| C-F | [CH2]Oc1cccc(CC)c1 + [F] | 483 |
| C-H | [CH2]Cc1cccc(OCF)c1 + [H] | 426 |
| C-H | C[CH]c1cccc(OCF)c1 + [H] | 365 |
| C-H | CCc1[c]ccc(OCF)c1 + [H] | 475 |
| C-H | CCc1c[c]cc(OCF)c1 + [H] | 471 |
| C-H | CCc1cc[c]c(OCF)c1 + [H] | 476 |
| C-H | CCc1cccc(O[CH]F)c1 + [H] | 418 |
| C-H | CCc1[c]c(OCF)ccc1 + [H] | 474 |

## CSC1CCCC1N[N+](=O)[O-]

| bond | radicals formed | bond dissociation enthalpy (kJ/mol) |
| --- | --- | --- |
| C-S | [CH3] + O=[N+]([O-])NC1CCCC1[S] | 313 |
| C-S | C[S] + O=[N+]([O-])NC1[CH]CCC1 | 302 |
| C-N | CSC1[CH]CCC1 + [NH][N+](=O)[O-] | 378 |
| C-H | [CH2]SC1CCCC1N[N+](=O)[O-] + [H] | 397 |
| C-H | CS[C]1CCCC1N[N+](=O)[O-] + [H] | 379 |
| C-H | CSC1[CH]CCC1N[N+](=O)[O-] + [H] | 405 |
| C-H | CSC1C[CH]CC1N[N+](=O)[O-] + [H] | 410 |
| C-H | CSC1CC[CH]C1N[N+](=O)[O-] + [H] | 413 |
| C-H | CSC1CCC[C]1N[N+](=O)[O-] + [H] | 387 |
| N-H | CSC1CCCC1[N][N+](=O)[O-] + [H] | 422 |
| N-N | CSC1CCCC1[NH] + O=[N+][O-] | 218 |

## CSc1oc(C=O)cc1Cc1ccccc1

| bond | radicals formed | bond dissociation enthalpy (kJ/mol) |
| --- | --- | --- |
| C-S | [CH3] + O=Cc1cc(Cc2ccccc2)c([S])o1 | 251 |
| C-S | C[S] + O=Cc1cc(Cc2ccccc2)[c]o1 | 399 |
| C-C | CSc1o[c]cc1Cc1ccccc1 + [CH]=O | 442 |
| C-C | CSc1[c]cc(C=O)o1 + [CH2]c1ccccc1 | 419 |
| C-C | [CH2]c1cc(C=O)oc1SC + [c]1ccccc1 | 386 |
| C-H | [CH2]Sc1oc(C=O)cc1Cc1ccccc1 + [H] | 404 |
| C-H | CSc1oc([C]=O)cc1Cc1ccccc1 + [H] | 383 |
| C-H | CSc1oc(C=O)[c]c1Cc1ccccc1 + [H] | 502 |
| C-H | CSc1oc(C=O)cc1[CH]c1ccccc1 + [H] | 347 |
| C-H | CSc1oc(C=O)cc1Cc1[c]cccc1 + [H] | 473 |
| C-H | CSc1oc(C=O)cc1Cc1c[c]ccc1 + [H] | 470 |
| C-H | CSc1oc(C=O)cc1Cc1cc[c]cc1 + [H] | 471 |

## CC(C)(C)CC#CCCN

| bond | radicals formed | bond dissociation enthalpy (kJ/mol) |
| --- | --- | --- |
| C-C | [CH3] + C[C](C)CC#CCCN | 372 |
| C-C | C[C](C)C + [CH2]C#CCCN | 321 |
| C-C | [CH2]C(C)(C)C + [C]#CCCN | 527 |
| C-C | [C]#CCC(C)(C)C + [CH2]CN | 525 |
| C-C | [CH2]C#CCC(C)(C)C + [CH2]N | 301 |
| C-N | [CH2]CC#CCC(C)(C)C + [NH2] | 366 |
| C-H | [CH2]C(C)(C)CC#CCCN + [H] | 429 |
| C-H | CC(C)(C)[CH]C#CCCN + [H] | 376 |
| C-H | CC(C)(C)CC#C[CH]CN + [H] | 375 |
| C-H | CC(C)(C)CC#CC[CH]N + [H] | 387 |
| N-H | CC(C)(C)CC#CCC[NH] + [H] | 421 |